Bonds broken and formed (computed, gas phase, 298.15 K, bond dissociation enthalpies in kJ/mol, from a machine-learned potential, ±3 kJ/mol)

OCCC(Cl)Cc1ccc(Cl)cc1 + CCl (chloromethane) → C (methane) + OCCC(Cl)Cc1ccc(Cl)cc1Cl; broken H-C in OCCC(Cl)Cc1ccc(Cl)cc1 471.5, C-Cl in CCl (chloromethane) 349.7; formed H-C in C (methane) 438.0, C-Cl in OCCC(Cl)Cc1ccc(Cl)cc1Cl 404.0; ΔH 821.2 - 842.0 = -20.8 kJ/mol